Calculated bond dissociation enthalpies (gas phase, 298.15 K, some bonds left out, ±2 kJ/mol)

CN(CP(C)C)C(=O)CCCO

bond: radicals formed | bond dissociation enthalpy (kJ/mol)
O-H: CN(CP(C)C)C(=O)CCC[O] + [H] | 442
C-H: [CH2]P(C)CN(C)C(=O)CCCO + [H] | 412
C-H: CN(CP(C)C)C(=O)C[CH]CO + [H] | 411
C-O: [CH2]CCC(=O)N(C)CP(C)C + [OH] | 400
C-H: CN(CP(C)C)C(=O)[CH]CCO + [H] | 388
C-H: [CH2]N(CP(C)C)C(=O)CCCO + [H] | 387
C-H: CN(CP(C)C)C(=O)CC[CH]O + [H] | 384
C-N: C[N]CP(C)C + O=[C]CCCO | 377
C-H: CN([CH]P(C)C)C(=O)CCCO + [H] | 377
C-C: [CH2]CC(=O)N(C)CP(C)C + [CH2]O | 371
C-C: [CH2]C(=O)N(C)CP(C)C + [CH2]CO | 369
C-C: CN([C]=O)CP(C)C + [CH2]CCO | 365
C-N: [CH3] + CP(C)C[N]C(=O)CCCO | 364
C-P: C[P]CN(C)C(=O)CCCO + [CH3] | 309
C-P: [CH2]N(C)C(=O)CCCO + C[P]C | 269

C=NC(=O)CC(C)C

C-H: [CH2]C(C)CC(=O)N=C + [H] | 426
C-H: [CH]=NC(=O)CC(C)C + [H] | 409
C-H: C=NC(=O)C[C](C)C + [H] | 406
C-H: C=NC(=O)[CH]C(C)C + [H] | 388
C-C: C=NC(=O)C[CH]C + [CH3] | 372
C-C: [CH2]C(=O)N=C + C[CH]C | 348
C-N: C=[N] + CC(C)C[C]=O | 309
C-C: C=N[C]=O + [CH2]C(C)C | 297

CN=C(CC#N)CCCl

C-C: [CH2]C(CCCl)=NC + [C]#N | 455
C-H: CN=C(CC#N)C[CH]Cl + [H] | 408
C-H: CN=C([CH]CCl)CC#N + [H] | 375
C-C: CN=[C]CC#N + [CH2]CCl | 369
C-H: [CH2]N=C(CC#N)CCCl + [H] | 369
C-H: CN=C([CH]C#N)CCCl + [H] | 357
C-Cl: [CH2]CC(CC#N)=NC + [Cl] | 355
C-C: CN=[C]CCCl + [CH2]C#N | 328
C-C: [CH2]C(CC#N)=NC + [CH2]Cl | 325
C-N: [CH3] + [N]=C(CC#N)CCCl | 311

NCCOC=O

N-H: [NH]CCOC=O + [H] | 422
C-O: NCC[O] + [CH]=O | 418
C-H: NCCO[C]=O + [H] | 414
C-H: NC[CH]OC=O + [H] | 413
C-O: [CH2]CN + [O]C=O | 389
C-H: N[CH]COC=O + [H] | 373
C-N: [NH2] + [CH2]COC=O | 364
C-C: [CH2]N + [CH2]OC=O | 348